**Reaction enthalpies from bond strengths, calculated (gas phase, 298.15 K, bond dissociation enthalpies in kJ/mol, machine-learned potential, ±1.9 kJ/mol)**

CC(C)=C=O + C (methane) -> CCC(C)=C=O + [H][H] (hydrogen): ΔH 52.0 kJ/mol
  broken: C-H in CC(C)=C=O 376.1, C-H in C (methane) 438.0
  formed: C-C in CCC(C)=C=O 326.7, H-H in [H][H] (hydrogen) 435.4

CC(C)CC(Cl)=C=O + ClCl (chlorine) -> CC(C)C(Cl)C(Cl)=C=O + Cl (hydrogen chloride): ΔH -120.4 kJ/mol
  broken: C-H in CC(C)CC(Cl)=C=O 378.3, Cl-Cl in ClCl (chlorine) 242.0
  formed: C-Cl in CC(C)C(Cl)C(Cl)=C=O 309.6, H-Cl in Cl (hydrogen chloride) 431.1